**Acidities (computed, isolated molecules, 298.15 K, ±0.5 kcal/mol)**

**C#Cc1ccc(-c2ccc(OC)cc2)s1**

| ion formed | atom | deprotonation enthalpy (kcal/mol) |
| --- | --- | --- |
| [C-]#Cc1ccc(-c2ccc(OC)cc2)s1 | C | 366.4 |

**NCCC(F)C1CC1**

| ion formed | atom | deprotonation enthalpy (kcal/mol) |
| --- | --- | --- |
| [NH-]CCC(F)C1CC1 | N | 388.7 |